Reaction enthalpies from bond strengths (computed, gas phase, 298.15 K, bond dissociation enthalpies in kJ/mol, ±1.9 kJ/mol):

O=[N+]([O-])COO + O → OO + O=[N+]([O-])CO
Broken: O-O in O=[N+]([O-])COO 194, O-H in O 496
Formed: O-O in OO 210, O-H in O=[N+]([O-])CO 453
ΔH = 690 - 663 = 27 kJ/mol

O=CC1COOC1 + Cl → O=CC1(Cl)COOC1 + [H][H]
Broken: C-H in O=CC1COOC1 374, Cl-H in Cl 431
Formed: C-Cl in O=CC1(Cl)COOC1 302, H-H in [H][H] 435
ΔH = 805 - 737 = 68 kJ/mol